**Calculated conformers of NC(=O)CSSCc1ccc(Cl)cc1 (isolated molecules, atoms numbered as in the SMILES, hydrogens last, from a machine-learned potential, ±0.004 eV)**

| conformer | shape | ΔE (eV) |
| --- | --- | --- |
| 1 | H15-N1-C2-O3 10°; N1-C2-C4-S5 44°; C2-C4-S5-S6 53°; C4-S5-S6-C7 87°; S5-S6-C7-C8 -58° | 0.000 |
| 2 | H15-N1-C2-O3 15°; N1-C2-C4-S5 97°; C2-C4-S5-S6 -76°; C4-S5-S6-C7 109°; S5-S6-C7-C8 -77° | 0.051 |
| 3 | H15-N1-C2-O3 -11°; N1-C2-C4-S5 -85°; C2-C4-S5-S6 -86°; C4-S5-S6-C7 81°; S5-S6-C7-C8 46° | 0.059 |
| 4 | H15-N1-C2-O3 168°; N1-C2-C4-S5 90°; C2-C4-S5-S6 87°; C4-S5-S6-C7 -82°; S5-S6-C7-C8 -49° | 0.060 |
| 5 | H15-N1-C2-O3 -165°; N1-C2-C4-S5 -41°; C2-C4-S5-S6 -57°; C4-S5-S6-C7 -81°; S5-S6-C7-C8 174° | 0.082 |